Reaction enthalpies from bond strengths, computed (isolated molecules, 298.15 K, bond dissociation enthalpies in kJ/mol, machine-learned potential, ±2 kJ/mol)

CC(C)(C)c1conn1 + chlorine, ClCl → Clc1conn1 + CC(C)(C)Cl: ΔH -70 kJ/mol
  broken: C-C in CC(C)(C)c1conn1 466, Cl-Cl in chlorine, ClCl 242
  formed: C-Cl in Clc1conn1 421, C-Cl in CC(C)(C)Cl 357

C=CC(C#CC)OC(C)=N + ammonia, N → methylamine, CN + C#CC(C=C)OC(C)=N: ΔH 66 kJ/mol
  broken: C-C in C=CC(C#CC)OC(C)=N 527, N-H in ammonia, N 449
  formed: C-N in methylamine, CN 352, C-H in C#CC(C=C)OC(C)=N 558